## Torsional profiles (computed, gas phase, the rest relaxed at each angle, atoms numbered as in the SMILES, hydrogens last, ±0.1 kcal/mol)

### CC(=N)c1ccc(N)cc1

C1-C2-C4-C5 angle (degrees): torsional energy (kcal/mol)
-120: 1.4
-60: 1.3
0: 0.1
60: 1.3
120: 1.4
180: 0.1

### Fc1ccc(/C=C/P)cc1

C4-C5-C6-C7 angle (degrees): torsional energy (kcal/mol)
-120: 2.0
-60: 2.1
0: 0.0
60: 2.1
120: 2.0
180: 0.0

### O=C(Cl)CC1CCC1

C2-C4-C5-C6 angle (degrees): torsional energy (kcal/mol)
-120: 2.5
-60: 0.1
0: 5.0
60: 0.1
120: 2.5
180: 0.0

### C=C[C@@H]1C=CCC[C@@H]1c1ccncc1

C7-C8-C9-C10 angle (degrees): torsional energy (kcal/mol)
-120: 2.8
-60: 0.9
0: 0.7
60: 2.8
120: 0.8
180: 0.7

### c1ccc(OC2=NNCC2)cc1

C3-C4-O5-C6 angle (degrees): torsional energy (kcal/mol)
-120: 0.0
-60: 0.0
0: 0.2
60: 0.0
120: 0.0
180: 0.2